Tautomeric equilibria (computed, gas phase, 298.15 K, from a machine-learned potential, ±0.3 kcal/mol):

{"tautomer_a": "C=CNC([SiH3])C=C", "tautomer_b": "C=CC([SiH3])N=CC", "delta_h_a_to_b_kcal_per_mol": -6.5, "delta_g_a_to_b_kcal_per_mol": -7.1}
{"tautomer_a": "COc1ccc(C=CO)cc1", "tautomer_b": "COc1ccc(CC=O)cc1", "delta_h_a_to_b_kcal_per_mol": -5.5, "delta_g_a_to_b_kcal_per_mol": -6.2}
{"tautomer_a": "N#CC=CO", "tautomer_b": "N#CCC=O", "delta_h_a_to_b_kcal_per_mol": -1.1, "delta_g_a_to_b_kcal_per_mol": -2.0}
{"tautomer_a": "NC(=O)C=CO", "tautomer_b": "NC(O)=CC=O", "delta_h_a_to_b_kcal_per_mol": 5.1, "delta_g_a_to_b_kcal_per_mol": 6.0}
{"tautomer_a": "NC(=O)C=CO", "tautomer_b": "N=C(O)C=CO", "delta_h_a_to_b_kcal_per_mol": 16.3, "delta_g_a_to_b_kcal_per_mol": 17.1}
{"tautomer_a": "NC(=O)C=CO", "tautomer_b": "NC(=O)CC=O", "delta_h_a_to_b_kcal_per_mol": 2.5, "delta_g_a_to_b_kcal_per_mol": 2.3}
{"tautomer_a": "NC(=O)C=CO", "tautomer_b": "N=C(O)CC=O", "delta_h_a_to_b_kcal_per_mol": 15.5, "delta_g_a_to_b_kcal_per_mol": 15.5}